Distorted molecules: calculated positions (nm) and forces (kJ/mol/nm, ±9); atoms in the order of the SMILES, hydrogens last

**C=C(CO/C=C\[S@](C)=O)S(C)(=O)=O**

Energy above the relaxed shape: 968.8 kJ/mol

atom,x (nm),y (nm),z (nm),Fx (kJ/mol/nm),Fy (kJ/mol/nm),Fz (kJ/mol/nm)
C1,0.0469,-0.2854,0.2380,9441,10319,-2369
C2,0.0116,-0.1611,0.1807,5286,-211,3194
C3,0.0997,-0.0334,0.1698,3794,-2238,2047
O4,0.0983,0.0084,0.0317,-664,1672,3997
C5,0.0551,0.1383,0.0469,4198,-7484,-20577
C6,0.0565,0.1988,-0.0852,-439,-1850,1565
S7,0.0929,0.1108,-0.2419,790,-10471,7590
C8,0.0907,0.2192,-0.3478,-5862,7878,-3338
O9,-0.0143,0.0009,-0.2729,1234,2442,419
S10,-0.1453,-0.1240,0.1592,-544,8697,-3773
C11,-0.1615,-0.1364,-0.0208,-7733,-2648,6518
O12,-0.1631,0.0208,0.2000,368,-3305,-615
O13,-0.2268,-0.2217,0.2056,-3856,-4612,2859
H14,-0.0323,-0.3223,0.2313,-10743,-8026,293
H15,0.1521,-0.3033,0.2405,42,-872,618
H16,0.2179,-0.0729,0.2027,-3000,1117,-1085
H17,0.0800,0.0592,0.2438,-42,-2621,-1529
H18,0.0364,0.1933,0.1094,-3419,8634,12629
H19,0.0121,0.2897,-0.1139,-439,1419,517
H20,0.1455,0.3017,-0.3350,3198,2509,1049
H21,0.0995,0.1959,-0.4459,6,-1384,-2631
H22,-0.0095,0.2828,-0.3289,952,-1331,-1185
H23,-0.2763,-0.0922,-0.0261,2160,-1294,266
H24,-0.1230,-0.0687,-0.0720,4645,4568,-4845
H25,-0.1745,-0.2415,-0.0195,625,-907,-1615

**NC(=O)CO[N+](=O)[O-]**

Energy above the relaxed shape: 148.1 kJ/mol

atom,x (nm),y (nm),z (nm),Fx (kJ/mol/nm),Fy (kJ/mol/nm),Fz (kJ/mol/nm)
N1,-0.0072,0.0357,0.1569,2193,3549,4148
C2,-0.0262,-0.0817,0.1015,-502,64,-4337
O3,-0.0097,-0.1934,0.1423,-14,-44,795
C4,-0.0767,-0.0563,-0.0472,665,-2220,-845
O5,-0.0500,0.0655,-0.1082,-337,2624,86
N6,0.0889,0.0933,-0.1488,-1698,-13500,3675
O7,0.1547,-0.0179,-0.1395,-379,3731,-894
O8,0.1076,0.1981,-0.1706,2402,8747,-2400
H9,-0.0041,0.1345,0.1194,-538,-2354,-286
H10,0.0431,0.0370,0.2498,-1013,-380,-1370
H11,-0.1843,-0.0588,-0.0485,-481,-82,120
H12,-0.0398,-0.1306,-0.1221,-300,-137,1310

**CN(C)[C@H]1C=C1C1CCC1**

Energy above the relaxed shape: 771.7 kJ/mol

atom,x (nm),y (nm),z (nm),Fx (kJ/mol/nm),Fy (kJ/mol/nm),Fz (kJ/mol/nm)
C1,0.0253,0.2646,0.2124,536,-5117,356
N2,-0.0180,0.1681,0.1119,-3579,2227,1108
C3,-0.0769,0.2394,-0.0013,1252,-4519,-3651
C4,0.0915,0.1047,0.0824,6650,-4839,-5208
C5,0.1484,-0.0296,0.1375,-2710,-1436,-2360
C6,0.0871,-0.0549,0.0125,3001,3901,3585
C7,0.0539,-0.1341,-0.1076,-4066,108,4776
C8,0.0466,-0.2844,-0.0713,-1976,6900,-14317
C9,-0.0904,-0.3046,-0.1522,-1605,4028,2082
C10,-0.1148,-0.1265,-0.1180,999,-1912,717
H11,-0.0514,0.3058,0.2507,-5480,3566,2075
H12,0.0897,0.3272,0.1726,3261,3101,-1569
H13,0.0604,0.2136,0.3009,880,-453,-179
H14,-0.1576,0.2942,0.0224,-2634,1844,1133
H15,-0.1196,0.1592,-0.1015,1212,1902,3250
H16,-0.0042,0.2965,-0.0564,600,556,-24
H17,0.1818,0.1834,0.0124,-2049,-1982,2040
H18,0.1728,-0.0947,0.2321,-214,1716,-1727
H19,0.0706,-0.0947,-0.2036,1462,-120,-996
H20,0.0336,-0.3202,0.0064,-1098,-4975,13200
H21,0.0931,-0.3322,-0.1429,4109,-3027,-2037
H22,-0.1724,-0.3626,-0.1072,497,70,-388
H23,-0.0791,-0.3132,-0.2576,129,-425,-651
H24,-0.1444,-0.0424,-0.1868,-229,-1276,425
H25,-0.1688,-0.1225,-0.0157,1051,160,-1643